**Heats of reaction (calculated, isolated molecules, 298.15 K, machine-learned potential, ±3 kJ/mol)**

reaction: type; ΔH (kJ/mol); ΔG (kJ/mol)
CS(=O)(=O)c1ccncc1F + ClCl → CS(=O)(=O)c1cc(Cl)ncc1F + Cl: chlorination of the aromatic ring; -120.4; -118.1
CS(=O)(=O)c1ccncc1F + O[N+](=O)[O-] → CS(=O)(=O)c1ccnc([N+](=O)[O-])c1F + O: nitration of the aromatic ring with nitric acid; -88.5; -83.4
CS(=O)(=O)c1ccncc1F + O[N+](=O)[O-] → CS(=O)(=O)c1c(F)cncc1[N+](=O)[O-] + O: nitration of the aromatic ring with nitric acid; -74.0; -67.6
CS(=O)(=O)c1ccncc1F + ClCl → O=S(=O)(CCl)c1ccncc1F + Cl: chlorination of a saturated carbon; -94.7; -91.8
CS(=O)(=O)c1ccncc1F + ClCl → CS(=O)(=O)c1ccnc(Cl)c1F + Cl: chlorination of the aromatic ring; -116.7; -114.4